Electron affinities of radicals, computed (gas phase, 298.15 K, from a machine-learned potential, ±0.02 eV)

{"radical": "[CH2]C(=O)Nc1ncccc1N", "anion": "[CH2-]C(=O)Nc1ncccc1N", "electron_affinity_ev": 2.127}
{"radical": "CC(=O)[N]c1ncccc1N", "anion": "CC(=O)[N-]c1ncccc1N", "electron_affinity_ev": 2.594}
{"radical": "CC(=O)Nc1ncccc1[NH]", "anion": "CC(=O)Nc1ncccc1[NH-]", "electron_affinity_ev": 2.224}
{"radical": "[NH]Cc1cc(C=O)ccn1", "anion": "[NH-]Cc1cc(C=O)ccn1", "electron_affinity_ev": 1.460}
{"radical": "CN(C)CC[C](Br)C=O", "anion": "CN(C)CC[C-](Br)C=O", "electron_affinity_ev": 2.061}
{"radical": "[CH2]C(=O)COC(=O)C=Cc1ccc(Cl)cc1", "anion": "[CH2-]C(=O)COC(=O)C=Cc1ccc(Cl)cc1", "electron_affinity_ev": 2.214}
{"radical": "CC(=O)[CH]OC(=O)C=Cc1ccc(Cl)cc1", "anion": "CC(=O)[CH-]OC(=O)C=Cc1ccc(Cl)cc1", "electron_affinity_ev": 2.134}
{"radical": "O=C(OC#Cn1cnnc1)C1=CN=C[N]1", "anion": "O=C(OC#Cn1cnnc1)c1cnc[n-]1", "electron_affinity_ev": 4.074}
{"radical": "C=C[C](CC([SiH3])C=C)S(C)(=O)=O", "anion": "C=C[C-](CC([SiH3])C=C)S(C)(=O)=O", "electron_affinity_ev": 2.169}
{"radical": "[CH2]S(=O)(=O)C(C=C)CC([SiH3])C=C", "anion": "C=CC([SiH3])CC(C=C)S([CH2-])(=O)=O", "electron_affinity_ev": 2.383}
{"radical": "CC(C)(C)C1CCC(=O)[C](S)C1", "anion": "CC(C)(C)C1CCC(=O)[C-](S)C1", "electron_affinity_ev": 1.662}
{"radical": "CC(C)(C)C1CCC(=O)C([S])C1", "anion": "CC(C)(C)C1CCC(=O)C([S-])C1", "electron_affinity_ev": 2.597}